**Bonds broken and formed, calculated (gas phase, 298.15 K, bond dissociation enthalpies in kJ/mol, from a machine-learned potential, ±2 kJ/mol)**

CC(=O)Oc1ccoc1 + ClCl (chlorine) -> Cl (hydrogen chloride) + CC(=O)Oc1cocc1Cl; broken H-C in CC(=O)Oc1ccoc1 507.0, Cl-Cl in ClCl (chlorine) 242.0; formed H-Cl in Cl (hydrogen chloride) 431.1, C-Cl in CC(=O)Oc1cocc1Cl 422.9; ΔH 749.0 - 854.0 = -105.0 kJ/mol